## Calculated enthalpies of isomers (gas phase, 298.15 K)

### C7H8O3 (±0.8 kJ/mol)

isomer,ΔH relative to the lowest isomer listed (kJ/mol)
C=C/C=C\[C@@H](C=O)C(=O)O,4
C=C/C=C/[C@@H](C=O)C(=O)O,0

### C9H12O2 (±0.9 kJ/mol)

isomer,ΔH relative to the lowest isomer listed (kJ/mol)
C#C/C=C\CO[C@@H](C=C)CO,1
C#C/C=C/CO[C@@H](C=C)CO,0

### C7H12BrNO5S (±3 kJ/mol)

isomer,ΔH relative to the lowest isomer listed (kJ/mol)
COC(=O)[C@@H]1O[C@@H](N(O)[C@@H](S)CO)[C@@H]1Br,257
COC(=O)[C@@H]1[C@@H](Br)OCC[C@@H]1S(N)(=O)=O,0

### C11H7N5O2 (±3 kJ/mol)

isomer,ΔH relative to the lowest isomer listed (kJ/mol)
N#Cc1nc(C#Cc2cc[nH]c2)nn1CC(=O)O,168
O=C(Nc1cocn1)c1ccc2nnncc2c1,136
O=C(Oc1cnncn1)c1nc2ccccc2[nH]1,45
O=C(Oc1cc2ccncc2cn1)c1nc[nH]n1,0

### C6H9N3OS (±2 kJ/mol)

isomer,ΔH relative to the lowest isomer listed (kJ/mol)
CC(=O)CNC(=S)NCC#N,21
CSc1cc(NC(C)=O)n[nH]1,3
CSc1cc(NC(C)=O)[nH]n1,0

### C6H11NOS (±0.8 kJ/mol)

isomer,ΔH relative to the lowest isomer listed (kJ/mol)
CC[C@@H]1NC(=O)[C@@H]1SC,4
CC[C@@H]1NC(=O)[C@H]1SC,0

### C9H16O4S2 (±3 kJ/mol)

isomer,ΔH relative to the lowest isomer listed (kJ/mol)
C=CO[C@@H]([C@H]1CCCO[C@H]1S)S(C)(=O)=O,35
CS(=O)(=O)[C@@]12COCC[C@@H]1CCOCS2,0

### C12H17NO2S (±1.1 kJ/mol)

isomer,ΔH relative to the lowest isomer listed (kJ/mol)
O[C@@H]1CCC[C@H](Nc2ccccc2S)CO1,13
O[C@@H]1CCC[C@@H](Nc2ccccc2S)CO1,0